Distorted molecules, computed forces (hartree/bohr, ±0.00018) and positions (bohr). Atoms in the order of the SMILES, hydrogens last

**CC/C=C/C=C\C=C\Oc1ccccc1**

Energy above the relaxed shape: 0.0138 hartree

{"atoms": ["C", "C", "C", "C", "C", "C", "C", "C", "O", "C", "C", "C", "C", "C", "C", "H", "H", "H", "H", "H", "H", "H", "H", "H", "H", "H", "H", "H", "H", "H", "H"],
 "forces": [[-0.0004, -0.0002, -0.0004], [0.0005, -0.0008, -0.0003], [-0.0029, 0.0025, -0.0004], [-0.0726, 0.0969, 0.0143], [-0.0011, 0.0024, 0.0006], [-0.0001, 0.0006, 0.0001], [0.0004, -0.0002, 0.0003], [0.0, -0.0005, -0.0004], [0.0001, 0.0001, -0.0002], [0.0, 0.0001, 0.0004], [0.0002, 0.0001, 0.0003], [0.0, -0.0007, 0.0], [-0.0001, 0.0008, 0.0001], [0.0002, -0.0002, 0.0], [-0.0002, 0.0002, -0.0005], [0.0002, 0.0001, 0.0001], [0.0, 0.0001, 0.0002], [0.0, 0.0001, -0.0001], [-0.0001, 0.0, 0.0001], [0.0, 0.0002, 0.0003], [0.0004, 0.0001, 0.0003], [0.0759, -0.1015, -0.0148], [-0.0004, 0.0, -0.0003], [-0.0001, -0.0001, 0.0], [0.0, 0.0001, 0.0001], [0.0001, 0.0, 0.0001], [-0.0001, 0.0, 0.0], [0.0, 0.0002, 0.0], [0.0, -0.0002, -0.0003], [0.0, 0.0, 0.0001], [0.0, -0.0002, 0.0001]],
 "positions": [[5.446, 7.997, 6.629], [3.777, 5.698, 7.137], [1.393, 5.742, 5.626], [0.682, 3.924, 4.007], [-1.645, 4.009, 2.566], [-2.482, 2.209, 0.963], [-1.21, -0.138, 0.379], [-2.21, -1.827, -1.213], [-1.084, -4.117, -1.595], [-1.473, -5.276, -3.883], [-1.26, -7.896, -3.91], [-1.566, -9.19, -6.167], [-2.094, -7.887, -8.392], [-2.291, -5.271, -8.341], [-1.97, -3.943, -6.09], [7.148, 7.942, 7.782], [6.005, 8.067, 4.649], [4.439, 9.74, 7.065], [3.309, 5.643, 9.148], [4.814, 3.964, 6.719], [0.176, 7.381, 5.865], [1.762, 2.493, 3.804], [-2.804, 5.676, 2.826], [-4.27, 2.527, 0.016], [0.582, -0.585, 1.254], [-3.991, -1.539, -2.185], [-0.859, -8.87, -2.162], [-1.403, -11.226, -6.187], [-2.338, -8.901, -10.146], [-2.674, -4.241, -10.062], [-2.061, -1.903, -6.07]]}

**N[C@@H]1C=C[C@@H](c2ccccc2)C=C1**

Energy above the relaxed shape: 0.0061 hartree

{"atoms": ["N", "C", "C", "C", "C", "C", "C", "C", "C", "C", "C", "C", "C", "H", "H", "H", "H", "H", "H", "H", "H", "H", "H", "H", "H", "H"],
 "forces": [[0.0002, -0.0001, -0.0004], [0.0, 0.0002, -0.0003], [-0.0001, -0.0001, 0.0003], [0.0003, -0.0002, -0.0003], [-0.0002, -0.0004, -0.0002], [0.0019, -0.0019, -0.0008], [0.0337, -0.0334, -0.0134], [0.0024, -0.001, 0.0002], [-0.0002, -0.0003, -0.0002], [-0.0006, -0.0001, -0.0003], [0.0003, 0.0006, 0.0006], [-0.0002, 0.0006, 0.0], [0.0001, -0.0002, -0.0002], [-0.0003, 0.0, 0.0003], [0.0001, 0.0001, 0.0001], [0.0001, 0.0, 0.0001], [-0.0002, 0.0001, 0.0], [-0.0001, 0.0, 0.0001], [-0.0001, 0.0001, 0.0], [-0.0371, 0.0362, 0.0142], [-0.0004, 0.0001, 0.0], [0.0001, 0.0, 0.0001], [0.0, 0.0001, 0.0], [0.0001, -0.0001, 0.0], [0.0001, -0.0002, 0.0], [0.0, 0.0, 0.0001]],
 "positions": [[1.6, -5.751, -5.037], [1.962, -3.921, -2.978], [0.025, -4.427, -0.979], [-1.558, -2.688, -0.075], [-1.575, 0.026, -0.9], [-1.119, 1.777, 1.328], [1.138, 1.626, 2.685], [1.583, 3.22, 4.719], [-0.227, 4.995, 5.428], [-2.478, 5.157, 4.091], [-2.918, 3.552, 2.051], [0.309, 0.518, -2.962], [1.904, -1.219, -3.847], [2.993, -5.563, -6.336], [-0.046, -5.363, -5.935], [3.832, -4.331, -2.194], [-0.068, -6.357, -0.304], [-2.914, -3.205, 1.37], [-3.463, 0.472, -1.623], [2.684, 0.106, 2.078], [3.341, 3.083, 5.752], [0.12, 6.236, 7.011], [-3.896, 6.525, 4.631], [-4.676, 3.684, 1.012], [0.358, 2.425, -3.709], [3.23, -0.713, -5.326]]}